Relaxed molecules: computed positions (Å); atoms in the order of the SMILES, hydrogens last

# N#C[C@@H]1C=CC2=CC=C[C@@H]21

Bonds of each atom but hydrogen, with their lengths:
N1: C2 1.156
C2: N1 1.156, C3 1.466
C3: C2 1.466, C4 1.528, C10 1.552, H11 1.089
C4: C3 1.528, C5 1.346, H12 1.079
C5: C4 1.346, C6 1.452, H13 1.078
C6: C5 1.452, C7 1.349, C10 1.503
C7: C6 1.349, C8 1.469, H14 1.078
C8: C7 1.469, C9 1.352, H15 1.079
C9: C8 1.352, C10 1.496, H16 1.078
C10: C3 1.552, C6 1.503, C9 1.496, H17 1.097

Angles: N1–C2–C3 180°, C2–C3–C4 110°, C2–C3–C10 112°, C4–C3–C10 102°, C3–C4–C5 112°, C4–C5–C6 109°, C5–C6–C7 139°, C5–C6–C10 108°, C7–C6–C10 110°, C6–C7–C8 108°, C7–C8–C9 110°, C8–C9–C10 108°, C3–C10–C6 102°, C3–C10–C9 127°, C6–C10–C9 103°

17
N#C[C@@H]1C=CC2=CC=C[C@@H]21
N 0.619 0.462 3.017
C 0.019 0.701 2.058
C -0.746 0.998 0.843
C -1.906 0.015 0.696
C -1.619 -0.958 -0.188
C -0.301 -0.714 -0.746
C 0.792 -1.407 -1.128
C 1.948 -0.505 -1.035
C 1.568 0.704 -0.565
C 0.077 0.708 -0.440
H -1.080 2.033 0.907
H -2.801 0.089 1.294
H -2.246 -1.809 -0.401
H 0.848 -2.457 -1.367
H 2.957 -0.787 -1.295
H 2.205 1.563 -0.431
H -0.333 1.360 -1.221

# COC(=O)CCC[SiH3]

Bonds of each atom but hydrogen, with their lengths:
C1: O2 1.432, H9 1.086, H10 1.087, H11 1.083
O2: C1 1.432, C3 1.344
C3: O2 1.344, O4 1.204, C5 1.505
O4: C3 1.204
C5: C3 1.505, C6 1.522, H12 1.093, H13 1.091
C6: C5 1.522, C7 1.530, H14 1.090, H15 1.091
C7: C6 1.530, Si8 1.870, H16 1.094, H17 1.092
Si8: C7 1.870, H18 1.476, H19 1.478, H20 1.477

Angles: C1–O2–C3 114°, O2–C3–O4 123°, O2–C3–C5 111°, O4–C3–C5 126°, C3–C5–C6 113°, C5–C6–C7 113°, C6–C7–Si8 113°

20
COC(=O)CCC[SiH3]
C -1.613 2.364 -2.290
O -0.349 1.929 -1.776
C -0.356 0.689 -1.258
O -1.342 -0.001 -1.210
C 1.016 0.287 -0.787
C 0.988 -0.911 0.152
C 0.333 -0.593 1.498
Si 0.333 -2.050 2.670
H -2.358 2.375 -1.500
H -1.947 1.700 -3.083
H -1.443 3.363 -2.672
H 1.601 0.066 -1.683
H 1.488 1.150 -0.316
H 0.454 -1.728 -0.334
H 2.014 -1.248 0.310
H 0.857 0.240 1.977
H -0.698 -0.271 1.340
H -0.297 -1.692 3.956
H 1.721 -2.487 2.928
H -0.406 -3.183 2.077

# Cc1ccc(CO[SiH2][C@@H]2CO2)cc1

Bonds of each atom but hydrogen, with their lengths:
C1: C2 1.502, H14 1.090, H15 1.088, H16 1.090
C2: C1 1.502, C3 1.391, C13 1.398
C3: C2 1.391, C4 1.394, H17 1.082
C4: C3 1.394, C5 1.390, H18 1.083
C5: C4 1.390, C6 1.503, C12 1.397
C6: C5 1.503, O7 1.423, H19 1.090, H20 1.094
O7: C6 1.423, Si8 1.641
Si8: O7 1.641, C9 1.862, H21 1.480, H22 1.469
C9: Si8 1.862, C10 1.468, O11 1.459, H23 1.086
C10: C9 1.468, O11 1.421, H24 1.084, H25 1.082
O11: C9 1.459, C10 1.421
C12: C5 1.397, C13 1.385, H26 1.082
C13: C2 1.398, C12 1.385, H27 1.083

Angles: C1–C2–C3 121°, C1–C2–C13 120°, C3–C2–C13 118°, C2–C3–C4 121°, C3–C4–C5 121°, C4–C5–C6 121°, C4–C5–C12 119°, C6–C5–C12 120°, C5–C6–O7 112°, C6–O7–Si8 123°, O7–Si8–C9 114°, Si8–C9–C10 120°, Si8–C9–O11 111°, C10–C9–O11 58°, C9–C10–O11 61°, C9–O11–C10 61°, C5–C12–C13 121°, C2–C13–C12 121°

27
Cc1ccc(CO[SiH2][C@@H]2CO2)cc1
C 0.093 3.642 0.175
C 0.107 2.193 0.572
C -1.069 1.508 0.858
C -1.044 0.162 1.218
C 0.160 -0.527 1.303
C 0.202 -1.990 1.647
O 0.826 -2.763 0.628
Si 0.195 -2.910 -0.880
C 0.278 -1.340 -1.878
C -0.949 -0.580 -2.146
O -0.452 -1.473 -3.134
C 1.345 0.159 1.024
C 1.316 1.496 0.663
H 0.683 4.241 0.868
H -0.921 4.036 0.166
H 0.517 3.777 -0.820
H -2.016 2.028 0.796
H -1.972 -0.357 1.426
H 0.783 -2.156 2.554
H -0.814 -2.355 1.824
H -1.240 -3.264 -0.808
H 0.980 -3.968 -1.531
H 1.207 -0.787 -1.983
H -1.878 -0.886 -1.678
H -0.868 0.470 -2.394
H 2.288 -0.369 1.082
H 2.243 2.013 0.448

# FC(F)(F)C[C@@H](Cl)c1ccc(C(F)(F)F)cc1

Bonds of each atom but hydrogen, with their lengths:
F1: C2 1.335
C2: F1 1.335, F3 1.335, F4 1.341, C5 1.510
F3: C2 1.335
F4: C2 1.341
C5: C2 1.510, C6 1.525, H18 1.088, H19 1.088
C6: C5 1.525, Cl7 1.798, C8 1.503, H20 1.086
Cl7: C6 1.798
C8: C6 1.503, C9 1.390, C17 1.394
C9: C8 1.390, C10 1.390, H21 1.081
C10: C9 1.390, C11 1.388, H22 1.081
C11: C10 1.388, C12 1.498, C16 1.394
C12: C11 1.498, F13 1.342, F14 1.336, F15 1.337
F13: C12 1.342
F14: C12 1.336
F15: C12 1.337
C16: C11 1.394, C17 1.384, H23 1.080
C17: C8 1.394, C16 1.384, H24 1.082

Angles: F1–C2–F3 107°, F1–C2–F4 107°, F1–C2–C5 110°, F3–C2–F4 107°, F3–C2–C5 113°, F4–C2–C5 111°, C2–C5–C6 113°, C5–C6–Cl7 107°, C5–C6–C8 115°, Cl7–C6–C8 110°, C6–C8–C9 120°, C6–C8–C17 121°, C9–C8–C17 120°, C8–C9–C10 120°, C9–C10–C11 120°, C10–C11–C12 120°, C10–C11–C16 120°, C12–C11–C16 119°, C11–C12–F13 111°, C11–C12–F14 112°, C11–C12–F15 112°, F13–C12–F14 107°, F13–C12–F15 107°, F14–C12–F15 107°, C11–C16–C17 120°, C8–C17–C16 120°

24
FC(F)(F)C[C@@H](Cl)c1ccc(C(F)(F)F)cc1
F 0.310 -1.672 3.947
C 0.564 -1.438 2.657
F 0.595 -0.114 2.492
F 1.798 -1.897 2.403
C -0.467 -2.113 1.785
C -0.111 -2.090 0.302
Cl -1.308 -3.130 -0.545
C -0.087 -0.719 -0.313
C 1.115 -0.198 -0.777
C 1.167 1.082 -1.316
C 0.007 1.841 -1.392
C 0.035 3.202 -2.018
F -0.299 3.151 -3.317
F 1.246 3.763 -1.950
F -0.828 4.038 -1.431
C -1.204 1.325 -0.933
C -1.247 0.050 -0.396
H -1.424 -1.625 1.960
H -0.541 -3.145 2.122
H 0.849 -2.575 0.151
H 2.018 -0.789 -0.710
H 2.103 1.488 -1.672
H -2.101 1.923 -0.995
H -2.190 -0.356 -0.055